**Conformers, calculated (isolated molecules, atoms numbered as in the SMILES, hydrogens last, ±0.1 kcal/mol)**

C[C@@H]1C[C@@H](C(=O)O)[C@@H](N(/C=N/O)C(=O)CF)N1

conformer: shape | relative energy (kcal/mol)
1: C3-C4-C5-O6 30°; C4-C5-O7-H25 -177°; C4-C8-N9-C10 -82°; C8-N9-C10-N11 3°; C10-N11-O12-H28 -178° | 0.00
2: C3-C4-C5-O6 153°; C4-C5-O7-H25 -178°; C4-C8-N9-C10 -156°; C8-N9-C10-N11 -12°; C10-N11-O12-H28 -179° | 0.35
3: C3-C4-C5-O6 -145°; C4-C5-O7-H25 176°; C4-C8-N9-C10 92°; C8-N9-C10-N11 -159°; C10-N11-O12-H28 180° | 0.35
4: C3-C4-C5-O6 43°; C4-C5-O7-H25 -176°; C4-C8-N9-C10 86°; C8-N9-C10-N11 -158°; C10-N11-O12-H28 -176° | 0.55
5: C3-C4-C5-O6 -180°; C4-C5-O7-H25 179°; C4-C8-N9-C10 -95°; C8-N9-C10-N11 1°; C10-N11-O12-H28 -177° | 0.75

C[C@@H]1C[C@@H](C(=O)O)[C@H](N(/C=N/O)C(=O)CF)N1

1: C3-C4-C5-O6 121°; C4-C5-O7-H25 -178°; C4-C8-N9-C10 -55°; C8-N9-C10-N11 9°; C10-N11-O12-H28 179° | 0.00
2: C3-C4-C5-O6 113°; C4-C5-O7-H25 180°; C4-C8-N9-C10 -60°; C8-N9-C10-N11 -2°; C10-N11-O12-H28 179°; hydrogen bond N17-H···N11 2.30 Å | 0.12
3: C3-C4-C5-O6 24°; C4-C5-O7-H25 -175°; C4-C8-N9-C10 109°; C8-N9-C10-N11 -2°; C10-N11-O12-H28 -178°; hydrogen bond N17-H···O14 2.16 Å | 1.49
4: C3-C4-C5-O6 11°; C4-C5-O7-H25 -176°; C4-C8-N9-C10 -56°; C8-N9-C10-N11 9°; C10-N11-O12-H28 177° | 2.26
5: C3-C4-C5-O6 -121°; C4-C5-O7-H25 180°; C4-C8-N9-C10 99°; C8-N9-C10-N11 -6°; C10-N11-O12-H28 175° | 2.86

C[C@@H]1C[C@@H](C(=O)O)[C@H](N(/C=N\O)C(=O)CF)N1

1: C3-C4-C5-O6 91°; C4-C5-O7-H25 178°; C4-C8-N9-C10 -96°; C8-N9-C10-N11 129°; C10-N11-O12-H28 -176° | 0.00
2: C3-C4-C5-O6 121°; C4-C5-O7-H25 -179°; C4-C8-N9-C10 133°; C8-N9-C10-N11 125°; C10-N11-O12-H28 -175°; hydrogen bond N17-H···O14 2.26 Å | 1.68
3: C3-C4-C5-O6 102°; C4-C5-O7-H25 178°; C4-C8-N9-C10 106°; C8-N9-C10-N11 -121°; C10-N11-O12-H28 176°; hydrogen bond N17-H···O14 2.19 Å | 1.93
4: C3-C4-C5-O6 64°; C4-C5-O7-H25 177°; C4-C8-N9-C10 129°; C8-N9-C10-N11 -53°; C10-N11-O12-H28 177°; hydrogen bond N17-H···O14 2.18 Å | 2.03
5: C3-C4-C5-O6 6°; C4-C5-O7-H25 -179°; C4-C8-N9-C10 111°; C8-N9-C10-N11 -133°; C10-N11-O12-H28 175° | 3.01

CC(C)[C@@]1(C)C[C@H](C)C[C@@H](C(=O)OC2CCCC2)O1

1: C1-C2-C4-C5 174°; C9-C10-C11-O12 -94°; C10-C11-O13-C14 -172°; C11-O13-C14-C15 -169° | 0.00
2: C1-C2-C4-C5 -176°; C9-C10-C11-O12 109°; C10-C11-O13-C14 175°; C11-O13-C14-C15 -77° | 0.74
3: C1-C2-C4-C5 -68°; C9-C10-C11-O12 93°; C10-C11-O13-C14 176°; C11-O13-C14-C15 -79°; C2 on C4 equatorial; C5 on C4 axial; C8 on C7 axial; C11 on C10 equatorial | 0.75
4: C1-C2-C4-C5 173°; C9-C10-C11-O12 -88°; C10-C11-O13-C14 -178°; C11-O13-C14-C15 -166°; C2 on C4 equatorial; C5 on C4 axial; C8 on C7 axial; C11 on C10 equatorial | 0.84
5: C1-C2-C4-C5 -63°; C9-C10-C11-O12 98°; C10-C11-O13-C14 175°; C11-O13-C14-C15 -164°; C2 on C4 equatorial; C5 on C4 axial; C8 on C7 axial; C11 on C10 equatorial | 1.00

C[C@@H]1C[C@@H](C(=O)O[C@@H]2CCCNC2)[C@@H]2CCN[C@@H]21

1: C3-C4-C5-O6 101°; C4-C5-O7-C8 176°; C5-O7-C8-C9 -156°; O7 on C8 equatorial | 0.00
2: C3-C4-C5-O6 93°; C4-C5-O7-C8 177°; C5-O7-C8-C9 -158°; O7 on C8 equatorial | 0.02
3: C3-C4-C5-O6 4°; C4-C5-O7-C8 -177°; C5-O7-C8-C9 -85°; O7 on C8 equatorial | 0.57
4: C3-C4-C5-O6 -168°; C4-C5-O7-C8 176°; C5-O7-C8-C9 -80°; O7 on C8 equatorial | 1.34

C[C@@H]1C[C@@H](C(=O)OCBr)CCN1

1: C3-C4-C5-O6 97°; C4-C5-O7-C8 171°; C5-O7-C8-Br9 -84°; C1 on C2 axial; C5 on C4 equatorial | 0.00
2: C3-C4-C5-O6 106°; C4-C5-O7-C8 -179°; C5-O7-C8-Br9 85°; C1 on C2 axial; C5 on C4 equatorial | 0.38
3: C3-C4-C5-O6 14°; C4-C5-O7-C8 179°; C5-O7-C8-Br9 -85°; C1 on C2 axial; C5 on C4 equatorial | 0.47